**Bond dissociation enthalpies of CCC(=O)OCC(=O)O (computed, isolated molecules, 298.15 K, ±2 kJ/mol)**

{"bond": "O-H", "radicals_formed": "CCC(=O)OCC([O])=O + hydrogen atom, [H]", "bond_dissociation_enthalpy_kj_per_mol": 465.7}
{"bond": "C-O", "radicals_formed": "CCC(=O)OC[C]=O + hydroxyl radical, [OH]", "bond_dissociation_enthalpy_kj_per_mol": 456.9}
{"bond": "C-H", "radicals_formed": "[CH2]CC(=O)OCC(=O)O + hydrogen atom, [H]", "bond_dissociation_enthalpy_kj_per_mol": 426.4}
{"bond": "C-O", "radicals_formed": "CC[C]=O + [O]CC(=O)O", "bond_dissociation_enthalpy_kj_per_mol": 423.4}
{"bond": "C-C", "radicals_formed": "ethyl radical, [CH2]C + O=[C]OCC(=O)O", "bond_dissociation_enthalpy_kj_per_mol": 399.7}
{"bond": "C-H", "radicals_formed": "C[CH]C(=O)OCC(=O)O + hydrogen atom, [H]", "bond_dissociation_enthalpy_kj_per_mol": 395.7}
{"bond": "C-H", "radicals_formed": "CCC(=O)O[CH]C(=O)O + hydrogen atom, [H]", "bond_dissociation_enthalpy_kj_per_mol": 391.8}
{"bond": "C-C", "radicals_formed": "[CH2]OC(=O)CC + O=[C]O", "bond_dissociation_enthalpy_kj_per_mol": 376.0}
{"bond": "C-C", "radicals_formed": "methyl radical, [CH3] + [CH2]C(=O)OCC(=O)O", "bond_dissociation_enthalpy_kj_per_mol": 363.8}
{"bond": "C-O", "radicals_formed": "CCC([O])=O + [CH2]C(=O)O", "bond_dissociation_enthalpy_kj_per_mol": 347.3}